Conformers (calculated, gas phase, atoms numbered as in the SMILES, hydrogens last, machine-learned potential, ±0.4 kJ/mol):

C#CCC(=C)C=C

conformer: shape, ΔE (kJ/mol)
1: C2-C3-C4-C5 0°; C3-C4-C6-C7 0°, 0.0
2: C2-C3-C4-C5 112°; C3-C4-C6-C7 1°, 3.6
3: C2-C3-C4-C5 0°; C3-C4-C6-C7 -143°, 11.8
4: C2-C3-C4-C5 120°; C3-C4-C6-C7 -143°, 13.2
5: C2-C3-C4-C5 123°; C3-C4-C6-C7 146°, 14.4

CC1=C[C@@H]1C(C)C

1: C3-C4-C5-C6 88°, 0.0
2: C3-C4-C5-C6 -26°, 0.6

Fc1ccnc(/C=C/c2cscn2)n1

1: N5-C6-C7-C8 -180°; C7-C8-C9-C10 180°, 0.0
2: N5-C6-C7-C8 180°; C7-C8-C9-C10 0°, 7.0

CS/C=C/c1cccc(C2CC2)c1

1: C1-S2-C3-C4 150°; C3-C4-C5-C6 -11°; C8-C9-C10-C11 146°, 0.0
2: C1-S2-C3-C4 -149°; C3-C4-C5-C6 -166°; C8-C9-C10-C11 37°, 0.0
3: C1-S2-C3-C4 -148°; C3-C4-C5-C6 -167°; C8-C9-C10-C11 147°, 0.1
4: C1-S2-C3-C4 -150°; C3-C4-C5-C6 -167°; C8-C9-C10-C11 -138°, 3.8
5: C1-S2-C3-C4 -156°; C3-C4-C5-C6 175°; C8-C9-C10-C11 134°, 4.6

CS/C=C\c1cccc(C2CC2)c1

1: C1-S2-C3-C4 -165°; C3-C4-C5-C6 156°; C8-C9-C10-C11 143°, 0.0
2: C1-S2-C3-C4 166°; C3-C4-C5-C6 -157°; C8-C9-C10-C11 71°, 4.5
3: C1-S2-C3-C4 -166°; C3-C4-C5-C6 158°; C8-C9-C10-C11 46°, 5.7
4: C1-S2-C3-C4 166°; C3-C4-C5-C6 19°; C8-C9-C10-C11 55°, 6.2
5: C1-S2-C3-C4 165°; C3-C4-C5-C6 23°; C8-C9-C10-C11 -130°, 6.3

C[Si](C)(C)[C@@H]1[C@@H](F)CC[C@@]2(C(=O)O)CCCS[C@@H]12

1: C1-Si2-C5-C6 -144°; C9-C10-C11-O12 101°; C10-C11-O13-H34 178°; Si2 on C5 equatorial; F7 on C6 equatorial; C11 on C10 equatorial; C14 on C10 axial; S17 on C18 equatorial; C9 on C10 equatorial; C11 on C10 axial; C5 on C18 axial, 0.0
2: C1-Si2-C5-C6 -25°; C9-C10-C11-O12 -77°; C10-C11-O13-H34 -176°; Si2 on C5 equatorial; F7 on C6 equatorial; C11 on C10 equatorial; C14 on C10 axial; S17 on C18 equatorial; C9 on C10 equatorial; C11 on C10 axial; C5 on C18 axial, 2.8
3: C1-Si2-C5-C6 77°; C9-C10-C11-O12 103°; C10-C11-O13-H34 178°, 14.3
4: C1-Si2-C5-C6 -158°; C9-C10-C11-O12 -82°; C10-C11-O13-H34 -176°, 15.1